# Computed reaction energies (gas phase, 298.15 K, ±4 kJ/mol)

reaction: type | heat of reaction (kJ/mol) | Gibbs energy of reaction (kJ/mol)
O=C(O)CC(=O)C=CCc1ccccc1 + methanol, CO = COC(O)(C=CCc1ccccc1)CC(=O)O: addition of methanol to the carbonyl group | -42.3 | 13.5
O=C(O)CC(=O)C=CCc1ccccc1 + 1,3-butadiene, C=CC=C = O=C(O)CC(=O)C1CC=CCC1Cc1ccccc1: Diels-Alder reaction with 1,3-butadiene | -158.6 | -91.1
O=C(O)CC(=O)C=CCc1ccccc1 + chlorine, ClCl = O=C(O)CC(=O)C=CCc1ccc(Cl)cc1 + hydrogen chloride, Cl: chlorination of the aromatic ring | -117.1 | -113.9
O=C(O)CC(=O)C=CCc1ccccc1 + chlorine, ClCl = O=C(O)CC(=O)C=CC(Cl)c1ccccc1 + hydrogen chloride, Cl: chlorination of a saturated carbon | -112.7 | -109.6
O=C(O)CC(=O)C=CCc1ccccc1 + water, O = O=C(O)CC(O)(O)C=CCc1ccccc1: hydration of the carbonyl group | -22.0 | 28.1
O=C(O)CC(=O)C=CCc1ccccc1 + methylamine, CN = CN=C(C=CCc1ccccc1)CC(=O)O + water, O: imine formation with methylamine | -10.7 | -4.2
O=C(O)CC(=O)C=CCc1ccccc1 + hydrogen chloride, Cl = O=C(O)CC(=O)C(Cl)CCc1ccccc1: addition of hydrogen chloride to the C=C bond | -47.2 | -1.0
O=C(O)CC(=O)C=CCc1ccccc1 + nitric acid, O[N+](=O)[O-] = O=C(O)CC(=O)C=CCc1ccc([N+](=O)[O-])cc1 + water, O: nitration of the aromatic ring with nitric acid | -123.3 | -116.4